Reaction energies (calculated, gas phase, 298.15 K, machine-learned potential, ±2 kJ/mol)

| reaction | type | reaction enthalpy (kJ/mol) |
| --- | --- | --- |
| NCCC(O)(O)CBr -> NCCC(=O)CBr + O | reverse of the hydration of the carbonyl group | 41.9 |
| NCCC(CBr)=NO + O -> NCCC(=O)CBr + NO | reverse of the oxime formation | 49.3 |